# Bond strengths, computed (isolated molecules, 298.15 K, ±0.4 kcal/mol)

## O=CCC(Cl)C(=O)O

bond: radicals formed; bond dissociation enthalpy (kcal/mol)
- O-H: [O]C(=O)C(Cl)CC=O + hydrogen atom, [H]; 111.5
- C-O: O=[C]C(Cl)CC=O + hydroxyl radical, [OH]; 110.6
- C-H: O=C[CH]C(Cl)C(=O)O + hydrogen atom, [H]; 93.9
- C-H: O=CC[C](Cl)C(=O)O + hydrogen atom, [H]; 90.7
- C-H: O=[C]CC(Cl)C(=O)O + hydrogen atom, [H]; 90.5
- C-C: O=CC[CH]Cl + O=[C]O; 87.5
- C-C: formyl radical, [CH]=O + [CH2]C(Cl)C(=O)O; 83.7
- C-C: [CH2]C=O + O=C(O)[CH]Cl; 75.5
- C-Cl: O=CC[CH]C(=O)O + chlorine atom, [Cl]; 75.1

## C#CC(C)C=O

- C-H: [C]#CC(C)C=O + hydrogen atom, [H]; 133.5
- C-C: [C]#C + C[CH]C=O; 112.9
- C-H: C#CC([CH2])C=O + hydrogen atom, [H]; 103.1
- C-H: C#CC(C)[C]=O + hydrogen atom, [H]; 90.8
- C-H: C#C[C](C)C=O + hydrogen atom, [H]; 79.5
- C-C: C#C[CH]C=O + methyl radical, [CH3]; 72.7
- C-C: C#C[CH]C + formyl radical, [CH]=O; 70.4